Geometry, computed (gas phase, Å, at the energy minimum)

C=C[C@@]1([C@@H](Br)NP(C)C)OCC[C@@]2(C)[C@H]1CCC[C@@H]2C, C16H29BrNOP:

49
C=C[C@@]1([C@@H](Br)NP(C)C)OCC[C@@]2(C)[C@H]1CCC[C@@H]2C
H -2.44 3.31 -1.84
C 1.95 1.54 2.01
Br -3.44 -0.81 -2.12
H 0.51 0.13 2.75
C 0.53 1.17 2.39
C -0.91 0.24 -1.13
H 4.05 2.14 0.35
O -0.33 -0.65 -2.08
H -1.09 1.61 -2.85
H -2.72 0.07 0.08
C -3.55 -3.88 0.11
H 2.60 2.57 -1.24
H 2.01 2.61 1.78
H -0.50 2.33 0.91
C 1.52 0.89 -0.42
C 1.96 -0.09 -1.51
C 1.58 2.32 -0.97
C 0.92 -0.24 -2.60
H -0.96 -4.03 1.40
H -1.19 -2.32 -0.58
H 4.31 0.53 -0.32
H 1.23 3.05 -0.24
C -0.41 1.29 1.20
H -4.13 -4.53 0.76
C -2.13 2.46 -1.26
H 1.20 -1.01 -3.31
P -2.86 -2.51 1.11
H -2.15 -4.18 2.71
H 2.14 -1.08 -1.06
H -2.77 -4.47 -0.37
H -4.21 -3.47 -0.65
C 2.45 0.74 0.81
H -1.04 -2.80 2.68
H 0.18 1.79 3.22
C 0.10 0.45 0.04
H -1.41 0.95 1.50
H 0.96 2.44 -1.86
H 4.52 0.81 1.40
C -2.13 -0.53 -0.59
C 3.91 1.07 0.53
H 0.24 -0.57 0.43
H 2.63 1.37 2.85
C -1.63 -3.47 2.06
H 2.40 -0.33 1.09
N -1.78 -1.75 0.02
C -1.37 1.51 -1.80
H -2.49 2.41 -0.24
H 0.81 0.70 -3.16
H 2.90 0.23 -1.97

Rotational constants (GHz): 0.373, 0.186, 0.152

C=C[C@@]1([C@@H](Br)NP(C)C)OCC[C@]2(C)[C@@H](C)CCC[C@@H]21, C16H29BrNOP:

49
C=C[C@@]1([C@@H](Br)NP(C)C)OCC[C@]2(C)[C@@H](C)CCC[C@@H]21
N -1.32 0.62 2.49
H -0.41 -1.28 -3.71
H 3.08 1.58 -1.53
H 3.40 -1.45 -1.55
C -2.13 -0.30 4.88
H -3.13 2.26 4.04
P -1.04 0.97 4.14
O -0.38 -1.30 0.75
C 3.16 0.62 -1.03
H 1.92 -1.46 -3.48
H 2.73 0.80 -4.29
H -2.91 -1.25 0.67
H -1.97 1.17 -0.95
H 0.61 -2.91 -2.04
C -2.12 2.43 4.41
H -2.21 -0.12 5.95
C 0.71 -2.14 -1.27
C 1.99 0.43 -0.08
C -0.58 -0.67 -2.82
H 0.64 0.74 1.97
H 1.56 1.57 -3.22
H -0.78 0.35 -3.14
H -0.26 -3.25 0.31
H -1.48 -1.04 -2.34
H 2.16 -0.47 0.53
H 1.01 0.52 -4.52
C -0.50 0.03 0.24
C 1.90 -0.56 -2.84
Br -0.30 2.86 0.99
C 3.21 -0.50 -2.06
C 0.66 -0.75 -1.92
C -2.97 -0.39 0.02
H -2.26 0.61 2.13
H -3.94 -0.12 -0.37
C -0.34 0.86 1.54
H -2.16 2.65 5.48
H 0.41 1.29 -1.24
H -1.69 3.29 3.89
H -3.13 -0.29 4.44
C 0.63 0.32 -0.79
C -1.88 0.31 -0.31
H -1.37 -2.35 -0.73
H -1.69 -1.29 4.73
H 1.97 1.28 0.61
C -0.39 -2.32 -0.25
H 1.67 -2.30 -0.78
H 4.09 0.64 -0.46
C 1.79 0.65 -3.76
H 4.04 -0.35 -2.75

Rotational constants (GHz): 0.431, 0.174, 0.154

C=C[C@@]1([C@@H](Br)NP(C)C)OCC[C@]2(C)[C@H](C)CCC[C@H]21, C16H29BrNOP:

49
C=C[C@@]1([C@@H](Br)NP(C)C)OCC[C@]2(C)[C@H](C)CCC[C@H]21
H -2.51 2.16 -1.44
C -0.11 0.02 0.62
H 3.54 -1.90 -3.36
C -3.70 -1.02 0.55
H 0.67 2.95 2.25
H -0.12 -3.39 -4.15
H -1.27 3.26 0.44
H -4.07 -0.55 -0.35
H 3.16 -0.97 -1.91
H 1.00 1.01 3.63
C -0.97 2.27 0.07
C -1.39 1.42 2.38
H -0.02 -0.59 -2.45
Br -2.27 -2.66 -2.02
C 0.81 -2.82 -4.17
C 1.84 -0.30 2.16
H 0.63 0.17 -0.16
P 1.38 -2.52 -2.46
C -2.16 1.60 -0.58
H -4.42 -1.43 1.24
H 2.29 -0.95 2.91
H -0.22 2.42 -0.70
C -0.40 1.42 1.20
H -3.00 1.50 0.11
H -0.13 -1.09 2.49
C -1.32 -0.61 -0.14
C 1.61 1.09 2.73
H 2.88 2.73 1.08
C 2.75 -1.36 -2.84
H 1.57 3.27 0.04
C -0.77 -1.78 -0.99
H -2.05 -1.61 1.68
C 1.93 2.43 0.63
H 2.56 -0.25 1.33
H 2.15 1.61 -0.06
C -2.40 -1.11 0.79
H 2.42 -0.53 -3.46
H 1.56 -3.41 -4.70
N 0.26 -1.37 -1.86
H 0.75 -1.89 1.20
C 0.94 2.03 1.72
H -1.47 2.43 2.78
H -0.43 -2.59 -0.37
O -1.81 0.32 -1.10
H -2.38 1.10 2.07
C 0.54 -0.91 1.65
H -1.07 0.76 3.18
H 0.65 -1.89 -4.72
H 2.56 1.53 3.05

Rotational constants (GHz): 0.352, 0.204, 0.156

CC(=O)[SiH2]CCc1ccccc1, C10H14OSi:

26
CC(=O)[SiH2]CCc1ccccc1
H 2.85 0.97 1.34
C 1.22 1.16 -2.27
C 0.93 0.20 1.91
C -2.12 -0.64 -0.21
Si -0.35 -1.22 1.97
H 2.79 -0.80 1.60
H 0.64 2.97 -1.27
C -0.95 -0.01 -0.93
H 1.54 -0.79 -3.11
O 0.60 1.24 2.47
C 2.25 0.07 1.21
H -1.26 1.94 -0.10
H -2.06 0.47 1.67
C -0.14 -0.77 -1.78
H 2.05 1.61 -2.78
C -0.65 1.34 -0.76
H -2.20 -1.68 -0.51
H 0.10 -2.40 1.19
H -2.81 -1.11 1.79
C 0.42 1.92 -1.42
H -3.04 -0.15 -0.51
H -0.36 -1.82 -1.92
C -1.99 -0.57 1.32
H -0.46 -1.61 3.39
C 0.93 -0.19 -2.45
H 2.08 -0.11 0.15

Rotational constants (GHz): 1.113, 0.713, 0.569

C=C/C=C(/COC)C(=O)c1ccc(Cl)cc1, C13H13ClO2:

29
C=C/C=C(/COC)C(=O)c1ccc(Cl)cc1
C -1.70 -2.85 -1.68
C -1.09 0.14 0.53
H -1.39 4.26 -0.41
H -1.01 2.75 1.31
H -2.47 -3.58 -1.86
C -0.39 4.01 -0.80
H 1.09 -0.24 -1.06
Cl -0.30 -4.11 -3.60
H 0.76 2.94 1.36
O -2.22 0.40 0.93
C -0.07 2.41 0.87
C 0.32 -0.97 -1.23
H 2.46 -2.54 2.88
C 1.10 0.39 1.72
C 1.28 -1.03 2.01
H 0.34 4.69 -0.36
O -0.07 2.66 -0.52
C 0.49 -1.95 -2.20
H -2.78 -1.79 -0.15
H 0.52 -1.72 1.67
H 1.39 -2.00 -2.79
C 0.07 0.93 1.06
C 2.35 -1.49 2.67
H -0.39 4.13 -1.88
C -0.52 -2.88 -2.41
H 1.86 1.05 2.11
C -0.86 -0.92 -0.49
C -1.87 -1.86 -0.72
H 3.12 -0.82 3.03

Rotational constants (GHz): 0.660, 0.259, 0.224

C=C/C=C(\COC)C(=O)c1ccc(Cl)cc1, C13H13ClO2:

29
C=C/C=C(\COC)C(=O)c1ccc(Cl)cc1
C -1.57 -0.57 1.49
H 0.82 3.11 -1.14
H -1.84 0.43 1.18
C -0.92 -3.16 2.28
H -2.67 -0.45 3.34
C -0.78 -1.36 0.66
O -0.17 -1.74 -1.58
C -0.32 -0.92 -0.69
H 0.55 0.90 1.03
Cl -2.27 -2.95 4.60
C 0.45 1.31 0.03
H 1.42 2.99 1.87
C 0.87 2.68 -0.15
O 1.09 1.40 -2.95
H 2.27 -0.13 -2.17
H 1.65 4.44 0.74
H 2.87 0.73 -3.61
H 1.55 -0.46 -3.76
H -0.58 0.18 -2.99
H 0.12 -3.28 0.40
H -0.80 1.85 -2.44
C -1.70 -2.34 3.09
H -0.67 -4.16 2.60
C 1.34 3.41 0.88
C 1.99 0.32 -3.13
C -2.04 -1.06 2.70
C -0.14 0.98 -2.39
C -0.47 -2.67 1.06
C -0.03 0.51 -0.95

Rotational constants (GHz): 0.943, 0.216, 0.186